Calculated bond strengths of CN(C)c1cccc(C(=O)OCCO)c1 (gas phase, 298.15 K, ±3 kJ/mol)

bond: radicals formed | bond dissociation enthalpy (kJ/mol)
C-N: methyl radical, [CH3] + C[N]c1cccc(C(=O)OCCO)c1 | 297
C-N: C[N]C + O=C(OCCO)c1c[c]ccc1 | 400
C-C: CN(C)c1c[c]ccc1 + O=[C]OCCO | 453
C-O: CN(C)c1cccc([C]=O)c1 + [O]CCO | 420
C-O: CN(C)c1cccc(C([O])=O)c1 + [CH2]CO | 377
C-C: [CH2]OC(=O)c1cccc(N(C)C)c1 + [CH2]O | 365
C-O: [CH2]COC(=O)c1cccc(N(C)C)c1 + hydroxyl radical, [OH] | 402
C-H: [CH2]N(C)c1cccc(C(=O)OCCO)c1 + hydrogen atom, [H] | 377
C-H: CN(C)c1[c]ccc(C(=O)OCCO)c1 + hydrogen atom, [H] | 466
C-H: CN(C)c1c[c]cc(C(=O)OCCO)c1 + hydrogen atom, [H] | 471
C-H: CN(C)c1cc[c]c(C(=O)OCCO)c1 + hydrogen atom, [H] | 480
C-H: CN(C)c1cccc(C(=O)O[CH]CO)c1 + hydrogen atom, [H] | 415
C-H: CN(C)c1cccc(C(=O)OC[CH]O)c1 + hydrogen atom, [H] | 382
O-H: CN(C)c1cccc(C(=O)OCC[O])c1 + hydrogen atom, [H] | 447
C-H: CN(C)c1[c]c(C(=O)OCCO)ccc1 + hydrogen atom, [H] | 471